# Bond dissociation enthalpies (calculated, isolated molecules, 298.15 K, machine-learned potential, ±0.5 kcal/mol)

## O=P(O)(O)c1ncccc1S

bond	radicals formed	bond dissociation enthalpy (kcal/mol)
S-H	O=P(O)(O)c1ncccc1[S] + [H] (hydrogen atom)	85.4
C-S	O=P(O)(O)c1[c]cccn1 + [SH] (sulfanyl radical)	91.7
C-P	O=[P](O)O + Sc1[c]nccc1	99.7
C-H	O=P(O)(O)c1n[c]ccc1S + [H] (hydrogen atom)	109.6
C-H	O=P(O)(O)c1ncc[c]c1S + [H] (hydrogen atom)	113.2
C-H	O=P(O)(O)c1nc[c]cc1S + [H] (hydrogen atom)	113.8
O-H	[O]P(=O)(O)c1ncccc1S + [H] (hydrogen atom)	115.4
O-P	O=[P](O)c1ncccc1S + [OH] (hydroxyl radical)	120.0

## O=S(=O)(O)Oc1ccccn1 (2-sulfooxypyridine)

bond	radicals formed	bond dissociation enthalpy (kcal/mol)
O-S	O=[S](=O)O + [O]c1ccccn1	71.5
O-S	O=[S](=O)Oc1ccccn1 + [OH] (hydroxyl radical)	97.1
C-O	[O]S(=O)(=O)O + [c]1ccccn1	106.1
C-H	O=S(=O)(O)Oc1ccc[c]n1 + [H] (hydrogen atom)	110.6
C-H	O=S(=O)(O)Oc1c[c]ccn1 + [H] (hydrogen atom)	113.4
O-H	[O]S(=O)(=O)Oc1ccccn1 + [H] (hydrogen atom)	115.6
C-H	O=S(=O)(O)Oc1cc[c]cn1 + [H] (hydrogen atom)	115.6
C-H	O=S(=O)(O)Oc1[c]cccn1 + [H] (hydrogen atom)	116.5

## O=S(=O)(O)Oc1ncccc1Cl

bond	radicals formed	bond dissociation enthalpy (kcal/mol)
O-S	O=[S](=O)O + [O]c1ncccc1Cl	68.1
C-Cl	O=S(=O)(O)Oc1[c]cccn1 + [Cl] (chlorine atom)	96.5
O-S	O=[S](=O)Oc1ncccc1Cl + [OH] (hydroxyl radical)	96.6
C-O	[O]S(=O)(=O)O + Clc1[c]nccc1	104.0
C-H	O=S(=O)(O)Oc1n[c]ccc1Cl + [H] (hydrogen atom)	111.2
C-H	O=S(=O)(O)Oc1ncc[c]c1Cl + [H] (hydrogen atom)	115.0
O-H	[O]S(=O)(=O)Oc1ncccc1Cl + [H] (hydrogen atom)	115.1
C-H	O=S(=O)(O)Oc1nc[c]cc1Cl + [H] (hydrogen atom)	115.5